# Vibrations (calculated, isolated molecules, harmonic)

## CC(=O)O[C@H]1N[C@H]1F, C4H6FNO2

Frequencies (harmonic, cm-1): 41, 59, 97, 183, 247, 378, 419, 541, 582, 616, 712, 805, 884, 894, 941, 1012, 1073, 1086, 1099, 1143, 1216, 1224, 1266, 1292, 1390, 1414, 1480, 1484, 1487, 1812, 3069, 3145, 3183, 3185, 3196, 3573
Zero-point energy: 2.866 eV
Entropy at 298.15 K (vibrations below 60 cm^-1 counted as 60): 375.8 J/(mol K)
Rotational constants (GHz): 4.022, 1.365, 1.302

## CC(=O)O[C@H]1N[C@H]1N, C4H8N2O2

Frequencies (harmonic, cm-1): 60, 76, 108, 139, 238, 263, 374, 425, 533, 576, 609, 656, 796, 859, 863, 915, 957, 997, 1053, 1072, 1082, 1112, 1173, 1230, 1267, 1298, 1308, 1395, 1415, 1481, 1488, 1514, 1663, 1815, 3067, 3144, 3166, 3184, 3197, 3520, 3529, 3608
Zero-point energy: 3.548 eV
Entropy at 298.15 K (vibrations below 60 cm^-1 counted as 60): 383.7 J/(mol K)
Rotational constants (GHz): 4.468, 1.320, 1.102

## CC(=O)O[C@H]1N[C@@H]1N, C4H8N2O2

Frequencies (harmonic, cm-1): 48, 62, 99, 139, 246, 312, 341, 383, 494, 526, 609, 661, 802, 867, 901, 970, 989, 1018, 1035, 1073, 1114, 1133, 1203, 1236, 1266, 1286, 1314, 1370, 1412, 1480, 1487, 1494, 1659, 1800, 3067, 3138, 3142, 3183, 3187, 3512, 3524, 3599
Zero-point energy: 3.545 eV
Entropy at 298.15 K (vibrations below 60 cm^-1 counted as 60): 386.4 J/(mol K)
Rotational constants (GHz): 4.710, 1.266, 1.069

## CC(=O)O[C@H]1N[C@H]1N(C)C, C6H12N2O2

Frequencies (harmonic, cm-1): 40, 63, 92, 105, 163, 184, 251, 261, 275, 341, 372, 407, 456, 541, 591, 618, 707, 811, 864, 920, 942, 972, 1008, 1065, 1072, 1074, 1080, 1129, 1135, 1177, 1220, 1239, 1253, 1262, 1290, 1335, 1397, 1417, 1438, 1457, 1481, 1487, 1490, 1497, 1505, 1513, 1525, 1799, 2942, 2947, 3033, 3067, 3087, 3089, 3143, 3143, 3144, 3179, 3182, 3550
Zero-point energy: 5.073 eV
Entropy at 298.15 K (vibrations below 60 cm^-1 counted as 60): 432.5 J/(mol K)
Rotational constants (GHz): 2.078, 0.961, 0.817

## CC(=O)O[C@H]1N[C@H]1[Si](C)(C)C, C7H15NO2Si

Frequencies (harmonic, cm-1): 18, 51, 61, 86, 105, 134, 145, 159, 163, 168, 192, 202, 217, 244, 321, 383, 492, 517, 600, 608, 655, 670, 680, 705, 708, 768, 775, 821, 864, 868, 876, 897, 960, 975, 992, 1049, 1072, 1089, 1154, 1245, 1262, 1275, 1285, 1287, 1294, 1362, 1406, 1444, 1455, 1461, 1463, 1468, 1472, 1479, 1481, 1488, 1813, 3027, 3027, 3034, 3064, 3101, 3108, 3110, 3112, 3114, 3117, 3132, 3140, 3182, 3189, 3522
Zero-point energy: 5.819 eV
Entropy at 298.15 K (vibrations below 60 cm^-1 counted as 60): 511.8 J/(mol K)
Rotational constants (GHz): 1.713, 0.550, 0.496

## CC(=O)O[C@H]1N[C@@H]1[Si](C)(C)C, C7H15NO2Si

Frequencies (harmonic, cm-1): 18, 49, 59, 82, 97, 125, 146, 160, 161, 169, 179, 201, 211, 267, 329, 367, 405, 526, 607, 610, 658, 677, 687, 704, 712, 765, 778, 836, 863, 866, 886, 896, 959, 994, 1032, 1059, 1072, 1121, 1136, 1238, 1270, 1289, 1291, 1295, 1300, 1315, 1406, 1449, 1459, 1459, 1460, 1470, 1473, 1477, 1482, 1487, 1811, 3027, 3028, 3029, 3067, 3105, 3111, 3112, 3113, 3113, 3115, 3126, 3143, 3182, 3185, 3497
Zero-point energy: 5.818 eV
Entropy at 298.15 K (vibrations below 60 cm^-1 counted as 60): 515.5 J/(mol K)
Rotational constants (GHz): 2.071, 0.419, 0.409